**Interaction energies of FC(F)(F)CS and methane (C), S···C (computed, gas phase, molecules kept rigid in the shapes that they have in contact, zero with the same shapes far apart, from a machine-learned potential, ±0.4 kJ/mol)**

distance (Å)	interaction energy (kJ/mol)
3.63	-2.7
3.83	-5.9
4.03	-6.6
4.23	-6.2
4.43	-5.4
4.73	-4.0
5.03	-2.9
5.53	-1.6
6.03	-0.9
7.03	-0.3
8.03	-0.2
10.03	0.0